## Conformers (computed, isolated molecules, atoms numbered as in the SMILES, hydrogens last, ±0.004 eV)

### c1cc2c([nH]1)CC[C@H](C[C@H]1CCC[C@@H]3CNCC[C@@H]31)C2

{"conformer": "1", "shape": "C7-C8-C9-C10 55°; C8-C9-C10-C11 56°", "energy_above_the_lowest_ev": 0.000}
{"conformer": "2", "shape": "C7-C8-C9-C10 66°; C8-C9-C10-C11 54°", "energy_above_the_lowest_ev": 0.005}
{"conformer": "3", "shape": "C7-C8-C9-C10 -177°; C8-C9-C10-C11 177°", "energy_above_the_lowest_ev": 0.041}
{"conformer": "4", "shape": "C7-C8-C9-C10 176°; C8-C9-C10-C11 151°", "energy_above_the_lowest_ev": 0.057}
{"conformer": "5", "shape": "C7-C8-C9-C10 176°; C8-C9-C10-C11 100°", "energy_above_the_lowest_ev": 0.105}

### c1cc2c([nH]1)CC[C@H](/N=N/[C@H]1CCCCCCS1)CC2

{"conformer": "1", "shape": "C7-C8-N9-N10 126°; N9-N10-C11-C12 120°", "energy_above_the_lowest_ev": 0.000}
{"conformer": "2", "shape": "C7-C8-N9-N10 109°; N9-N10-C11-C12 111°", "energy_above_the_lowest_ev": 0.006}
{"conformer": "3", "shape": "C7-C8-N9-N10 -54°; N9-N10-C11-C12 114°", "energy_above_the_lowest_ev": 0.058}
{"conformer": "4", "shape": "C7-C8-N9-N10 121°; N9-N10-C11-C12 -88°", "energy_above_the_lowest_ev": 0.060}
{"conformer": "5", "shape": "C7-C8-N9-N10 132°; N9-N10-C11-C12 119°", "energy_above_the_lowest_ev": 0.075}

### c1cc2c([nH]1)CC[C@H](/N=N/[C@@H]1CCCCCCS1)CC2

{"conformer": "1", "shape": "C7-C8-N9-N10 118°; N9-N10-C11-C12 -117°", "energy_above_the_lowest_ev": 0.000}
{"conformer": "2", "shape": "C7-C8-N9-N10 -24°; N9-N10-C11-C12 -115°", "energy_above_the_lowest_ev": 0.059}
{"conformer": "3", "shape": "C7-C8-N9-N10 114°; N9-N10-C11-C12 90°", "energy_above_the_lowest_ev": 0.066}
{"conformer": "4", "shape": "C7-C8-N9-N10 -50°; N9-N10-C11-C12 -121°", "energy_above_the_lowest_ev": 0.066}
{"conformer": "5", "shape": "C7-C8-N9-N10 111°; N9-N10-C11-C12 -108°", "energy_above_the_lowest_ev": 0.069}